## Enthalpies of isomers (calculated, gas phase, 298.15 K)

### C9H20OSi (±0.9 kJ/mol)

{"isomer": "C[Si](C)(C)[C@@H]1CC[C@H](O)CC1", "relative_enthalpy_kj_per_mol": 2.4}
{"isomer": "C[Si](C)(C)[C@@H]1CC[C@@H](O)CC1", "relative_enthalpy_kj_per_mol": 0.0}

### C10H8ClNO (±2 kJ/mol)

{"isomer": "C#Cc1cccc(Cl)c1NC(C)=O", "relative_enthalpy_kj_per_mol": 135.0}
{"isomer": "OCc1ccc2ccc(Cl)nc2c1", "relative_enthalpy_kj_per_mol": 5.3}
{"isomer": "COc1ccc2ccc(Cl)cc2n1", "relative_enthalpy_kj_per_mol": 0.0}